Calculated forces (eV/Å, ±0.009) and positions (Å), distorted molecules. Atoms in the order of the SMILES, hydrogens last

**C=CCc1cccc(-c2ccc(OC)cc2)c1**

Energy above the relaxed shape: 7.01 eV

33
forces, positions
C 3.59 -0.63 -5.95 -0.02 -0.90 -4.08
C -3.02 0.71 2.16 1.10 -1.71 -4.08
C 1.14 3.17 3.82 1.41 -2.53 -2.85
C 0.90 -1.66 -4.56 0.39 -2.28 -1.58
C 3.38 2.49 -0.53 -0.66 -3.24 -1.48
C -4.23 -8.56 -3.22 -1.50 -2.99 -0.43
C 2.13 6.08 3.78 -1.43 -2.00 0.36
C -1.94 4.85 4.50 -0.36 -1.10 0.18
C -2.27 -2.23 -0.53 -0.22 0.19 1.13
C 2.11 5.91 -4.54 -0.62 0.03 2.49
C -0.47 -1.65 6.90 -0.58 1.22 3.21
C 1.35 -1.33 -6.93 -0.15 2.48 2.93
O -1.34 -4.06 4.22 0.07 3.50 3.71
C 1.80 -1.30 -15.02 0.35 4.69 3.37
C -0.37 4.82 0.11 0.21 2.52 1.49
C -0.41 -3.07 6.11 0.00 1.51 0.60
C 2.18 -2.38 -2.12 0.48 -1.10 -0.83
H 0.40 -0.67 2.36 -0.23 -0.41 -5.14
H -1.74 0.06 2.34 -0.79 -0.84 -3.43
H 0.33 0.18 -0.61 1.75 -1.81 -4.92
H -2.09 -1.40 -1.43 2.45 -2.11 -2.37
H 0.37 -0.85 -0.50 1.45 -3.59 -2.96
H -0.57 -0.18 0.57 -0.63 -4.02 -2.23
H 1.08 1.48 -0.22 -2.32 -3.79 -0.27
H -0.67 -0.29 0.57 -2.10 -1.75 1.14
H -0.86 -3.66 1.95 -0.76 -0.88 2.87
H -0.16 0.55 -2.31 -0.70 1.03 4.39
H -2.79 -0.27 2.12 1.45 4.79 2.69
H -0.35 6.51 7.52 0.32 5.29 4.05
H 2.25 -0.62 3.14 -0.52 5.07 2.31
H -0.51 -2.70 1.58 0.47 3.59 0.96
H 1.16 0.72 -5.12 0.27 1.56 -0.34
H -0.34 -0.04 -0.16 1.33 -0.43 -0.91

Bond to hydrogen, length, relaxed length, force on H away from its neighbour:
C1–H18 1.19 1.08 -2.46
C1–H19 1.01 1.08 2.84
C2–H20 1.07 1.08 0.66
C3–H21 1.22 1.09 -2.83
C3–H22 1.07 1.09 0.91
C5–H23 1.08 1.09 -0.28
C6–H24 1.16 1.09 -1.82
C7–H25 1.06 1.08 0.78
C10–H26 1.00 1.08 4.21
C11–H27 1.20 1.08 -2.34
C14–H28 1.30 1.09 -3.50
C14–H29 0.91 1.08 9.95
C14–H30 1.42 1.09 -3.88
C15–H31 1.22 1.08 -3.16
C16–H32 0.98 1.09 5.27
C17–H33 1.09 1.08 -0.28

**C#CC/C(O)=C\C(=O)COC**

Energy above the relaxed shape: 5.49 eV

21
forces, positions
C 8.04 -9.05 2.99 -3.83 2.59 -0.86
C -1.95 3.58 -0.88 -3.06 1.64 -0.43
C -6.46 0.96 0.23 -1.94 0.54 0.00
C 4.85 1.30 1.08 -0.79 0.73 -0.80
O -2.74 -0.26 0.54 -0.64 1.86 -1.55
C -3.66 0.69 -2.86 0.39 0.04 -0.44
C -3.62 2.44 4.03 0.25 -1.25 0.18
O 4.32 0.27 -3.29 -0.83 -1.55 0.92
C -0.30 -5.41 -1.95 1.49 -1.95 0.33
O -0.72 2.71 2.78 2.72 -1.46 -0.09
C 16.95 -15.48 -4.05 3.06 -0.49 1.04
H -4.15 4.18 -0.74 -4.50 3.27 -0.93
H 0.03 0.32 -1.74 -1.84 0.45 1.13
H 0.87 -0.12 0.63 -2.54 -0.32 -0.36
H 2.25 -0.94 -0.38 -1.57 2.33 -1.49
H 1.37 -0.43 0.18 1.12 0.35 -1.15
H 0.51 0.25 0.69 1.46 -2.47 1.28
H 0.59 1.01 0.63 1.26 -2.87 -0.35
H -12.48 12.81 3.66 2.51 0.11 1.23
H -1.17 1.84 -2.19 3.37 -1.20 1.99
H -2.53 -0.68 0.64 4.12 -0.05 0.72

Bond to hydrogen, length, relaxed length, force on H away from its neighbour:
C1–H12 0.96 1.06 5.93
C3–H13 1.14 1.09 -1.75
C3–H14 1.11 1.09 -0.58
O5–H15 1.04 0.97 -2.45
C6–H16 1.06 1.08 0.69
C9–H17 1.08 1.09 0.47
C9–H18 1.17 1.09 -1.28
C11–H19 0.84 1.10 18.24
C11–H20 1.23 1.10 -3.06
C11–H21 1.19 1.09 -2.67

**COC(=O)[C@@H](O)[C@@H](O)COc1ccccc1**

Energy above the relaxed shape: 0.17 eV

30
forces, positions
C 0.00 -0.01 0.04 4.00 -0.89 -0.62
O 0.02 -0.01 -0.03 3.17 -1.18 0.52
C 0.00 -0.01 0.02 2.39 -0.16 0.90
O 0.00 0.03 -0.02 2.36 0.92 0.36
C 0.00 0.00 0.01 1.51 -0.56 2.07
O 0.00 -0.01 0.00 0.93 0.57 2.67
C -0.01 0.00 0.00 0.44 -1.57 1.62
O 0.01 -0.02 -0.01 -0.46 -1.78 2.68
C 0.02 -0.01 -0.01 -0.29 -1.17 0.35
O -0.01 0.00 0.00 -0.85 0.12 0.54
C -0.01 0.03 0.02 -1.62 0.63 -0.46
C 0.03 -0.07 -0.01 -2.21 1.87 -0.20
C -0.08 0.12 -0.05 -3.01 2.46 -1.16
C -1.54 1.12 -1.81 -3.24 1.84 -2.38
C -0.06 0.00 -0.13 -2.65 0.61 -2.63
C 0.01 0.02 0.04 -1.84 -0.01 -1.68
H 0.00 0.00 0.00 4.66 -0.06 -0.40
H -0.01 0.00 -0.01 3.39 -0.64 -1.48
H 0.00 0.00 0.00 4.57 -1.80 -0.80
H 0.00 0.00 0.00 2.12 -1.04 2.83
H 0.00 0.00 0.00 0.58 1.12 1.96
H 0.00 0.00 0.00 0.93 -2.52 1.41
H 0.00 0.02 0.01 -0.65 -0.91 3.05
H 0.00 0.00 0.00 -1.08 -1.89 0.15
H -0.01 0.01 0.01 0.40 -1.15 -0.50
H -0.01 0.01 0.00 -2.03 2.34 0.75
H 0.01 -0.02 0.00 -3.47 3.42 -0.94
H 1.65 -1.21 1.94 -3.94 2.35 -3.20
H 0.01 0.01 0.02 -2.82 0.11 -3.58
H -0.01 0.00 -0.01 -1.39 -0.96 -1.90

Bond to hydrogen, length, relaxed length, force on H away from its neighbour:
C1–H17 1.08 1.08 0.00
C1–H18 1.08 1.08 0.01
C1–H19 1.09 1.09 0.00
C5–H20 1.09 1.09 0.00
O6–H21 0.96 0.96 0.00
C7–H22 1.09 1.09 0.00
O8–H23 0.96 0.96 0.02
C9–H24 1.09 1.09 0.00
C9–H25 1.09 1.09 -0.01
C12–H26 1.08 1.08 0.00
C13–H27 1.09 1.09 -0.02
C14–H28 1.19 1.08 -2.82
C15–H29 1.09 1.09 -0.02
C16–H30 1.07 1.07 0.00